**Bonds broken and formed, computed (isolated molecules, 298.15 K, bond dissociation enthalpies in kJ/mol, machine-learned potential, ±3 kJ/mol)**

CCc1cc2ccc(CN)cc2o1 + BrBr → NCc1ccc2cc(Br)oc2c1 + CCBr: ΔH 5.7 kJ/mol
  broken: C-C in CCc1cc2ccc(CN)cc2o1 469.0, Br-Br in BrBr 192.5
  formed: C-Br in NCc1ccc2cc(Br)oc2c1 359.3, C-Br in CCBr 296.5